Computed proton affinities (gas phase, 298.15 K, ±0.019 eV)

O=C1CCC(CCl)N1

ion formed: atom; proton affinity (eV)
- [OH+]=C1CCC(CCl)N1: O; 9.210

O=C1CCC(F)N1

- [OH+]=C1CCC(F)N1: O; 8.835

O=C1CCC(O)N1

- OC1CCC(=[OH+])N1: O; 9.145